Conformers (calculated, isolated molecules, atoms numbered as in the SMILES, hydrogens last, machine-learned potential, ±0.4 kJ/mol)

CCOC[C@H](C)c1ccc(C#Cc2ccc3nccnc3c2)cc1

conformer: shape | relative energy (kJ/mol)
1: C1-C2-O3-C4 -180°; C2-O3-C4-C5 177°; O3-C4-C5-C6 57°; C4-C5-C7-C8 -112° | 0.0
2: C1-C2-O3-C4 178°; C2-O3-C4-C5 180°; O3-C4-C5-C6 -61°; C4-C5-C7-C8 -112° | 0.3
3: C1-C2-O3-C4 -179°; C2-O3-C4-C5 179°; O3-C4-C5-C6 58°; C4-C5-C7-C8 -111° | 2.9
4: C1-C2-O3-C4 179°; C2-O3-C4-C5 -176°; O3-C4-C5-C6 -174°; C4-C5-C7-C8 -110° | 3.4
5: C1-C2-O3-C4 -73°; C2-O3-C4-C5 -174°; O3-C4-C5-C6 -60°; C4-C5-C7-C8 -110° | 3.9

CCOC[C@H](C)c1ncoc1N[C@@H]1C[C@H]1Cl

1: C1-C2-O3-C4 180°; C2-O3-C4-C5 180°; O3-C4-C5-C6 55°; C4-C5-C7-N8 -144°; O10-C11-N12-C13 -45°; hydrogen bond N12-H···O3 1.92 Å | 0.0
2: C1-C2-O3-C4 -179°; C2-O3-C4-C5 -177°; O3-C4-C5-C6 56°; C4-C5-C7-N8 -151°; O10-C11-N12-C13 -43°; hydrogen bond N12-H···O3 1.92 Å | 0.1
3: C1-C2-O3-C4 83°; C2-O3-C4-C5 -155°; O3-C4-C5-C6 -169°; C4-C5-C7-N8 100°; O10-C11-N12-C13 73°; hydrogen bond N12-H···O3 2.14 Å | 2.3
4: C1-C2-O3-C4 70°; C2-O3-C4-C5 167°; O3-C4-C5-C6 60°; C4-C5-C7-N8 -111°; O10-C11-N12-C13 -70°; hydrogen bond N12-H···O3 2.06 Å | 3.1
5: C1-C2-O3-C4 -73°; C2-O3-C4-C5 -170°; O3-C4-C5-C6 55°; C4-C5-C7-N8 -146°; O10-C11-N12-C13 -45°; hydrogen bond N12-H···O3 1.93 Å | 5.5

CCOC[C@H](C)c1ncoc1N[C@@H]1C[C@@H]1Cl

1: C1-C2-O3-C4 -180°; C2-O3-C4-C5 -177°; O3-C4-C5-C6 -174°; C4-C5-C7-N8 60°; O10-C11-N12-C13 -65° | 0.0
2: C1-C2-O3-C4 179°; C2-O3-C4-C5 -174°; O3-C4-C5-C6 -173°; C4-C5-C7-N8 104°; O10-C11-N12-C13 -7°; hydrogen bond N12-H···O3 2.11 Å | 0.6
3: C1-C2-O3-C4 -178°; C2-O3-C4-C5 -179°; O3-C4-C5-C6 61°; C4-C5-C7-N8 -119°; O10-C11-N12-C13 25°; hydrogen bond N12-H···O3 2.00 Å | 0.9
4: C1-C2-O3-C4 -179°; C2-O3-C4-C5 -177°; O3-C4-C5-C6 -173°; C4-C5-C7-N8 97°; O10-C11-N12-C13 -5° | 2.5
5: C1-C2-O3-C4 75°; C2-O3-C4-C5 170°; O3-C4-C5-C6 59°; C4-C5-C7-N8 -117°; O10-C11-N12-C13 -54°; hydrogen bond N12-H···O3 2.03 Å | 3.0

CCOC[C@H](COC(F)(F)F)[C@]1(NC(=O)CN)CCC(Cl)(Cl)C1

1: C1-C2-O3-C4 -180°; C2-O3-C4-C5 177°; O3-C4-C5-C6 -64°; C4-C5-C6-O7 -66°; C5-C6-O7-C8 166°; hydrogen bond N13-H···O7 2.06 Å | 0.0
2: C1-C2-O3-C4 -179°; C2-O3-C4-C5 -176°; O3-C4-C5-C6 68°; C4-C5-C6-O7 70°; C5-C6-O7-C8 -168°; hydrogen bond N13-H···O3 2.15 Å | 0.5
3: C1-C2-O3-C4 -76°; C2-O3-C4-C5 180°; O3-C4-C5-C6 65°; C4-C5-C6-O7 175°; C5-C6-O7-C8 177° | 9.5
4: C1-C2-O3-C4 -82°; C2-O3-C4-C5 -84°; O3-C4-C5-C6 -67°; C4-C5-C6-O7 -67°; C5-C6-O7-C8 -177° | 11.8
5: C1-C2-O3-C4 72°; C2-O3-C4-C5 171°; O3-C4-C5-C6 -68°; C4-C5-C6-O7 173°; C5-C6-O7-C8 171° | 12.7

CCOC[C@H](O)[C@H]1CCCNC1

1: C1-C2-O3-C4 -179°; C2-O3-C4-C5 175°; O3-C4-C5-O6 -59°; C4-C5-O6-H21 47°; C4-C5-C7-C8 63°; C5 on C7 equatorial; hydrogen bond O6-H···O3 2.24 Å | 0.0
2: C1-C2-O3-C4 179°; C2-O3-C4-C5 177°; O3-C4-C5-O6 -59°; C4-C5-O6-H21 47°; C4-C5-C7-C8 -67°; C5 on C7 equatorial; hydrogen bond O6-H···O3 2.24 Å | 1.7
3: C1-C2-O3-C4 -81°; C2-O3-C4-C5 170°; O3-C4-C5-O6 -56°; C4-C5-O6-H21 45°; C4-C5-C7-C8 176°; C5 on C7 equatorial; hydrogen bond O6-H···O3 2.17 Å | 2.3
4: C1-C2-O3-C4 -75°; C2-O3-C4-C5 -172°; O3-C4-C5-O6 63°; C4-C5-O6-H21 -51°; C4-C5-C7-C8 -175°; C5 on C7 equatorial | 3.5
5: C1-C2-O3-C4 179°; C2-O3-C4-C5 -175°; O3-C4-C5-O6 48°; C4-C5-O6-H21 -39°; C4-C5-C7-C8 66°; C5 on C7 equatorial; hydrogen bond O6-H···O3 2.12 Å | 3.6

CCOC[C@H](O)[C@@H]1CCCNC1

1: C1-C2-O3-C4 -179°; C2-O3-C4-C5 175°; O3-C4-C5-O6 -59°; C4-C5-O6-H21 47°; C4-C5-C7-C8 -174°; C5 on C7 equatorial; hydrogen bond O6-H···O3 2.25 Å | 0.0
2: C1-C2-O3-C4 179°; C2-O3-C4-C5 176°; O3-C4-C5-O6 -60°; C4-C5-O6-H21 47°; C4-C5-C7-C8 56°; C5 on C7 equatorial; hydrogen bond O6-H···O3 2.25 Å | 1.5
3: C1-C2-O3-C4 -82°; C2-O3-C4-C5 169°; O3-C4-C5-O6 -61°; C4-C5-O6-H21 48°; C4-C5-C7-C8 -176°; C5 on C7 equatorial; hydrogen bond O6-H···O3 2.27 Å | 5.5
4: C1-C2-O3-C4 -177°; C2-O3-C4-C5 111°; O3-C4-C5-O6 56°; C4-C5-O6-H21 -45°; C4-C5-C7-C8 -62°; C5 on C7 equatorial; hydrogen bond O6-H···O3 2.21 Å | 8.4
5: C1-C2-O3-C4 71°; C2-O3-C4-C5 -117°; O3-C4-C5-O6 -55°; C4-C5-O6-H21 46°; C4-C5-C7-C8 -173°; C5 on C7 equatorial; hydrogen bond O6-H···O3 2.23 Å | 12.2